## Computed conformers (isolated molecules, atoms numbered as in the SMILES, hydrogens last, ±0.1 kcal/mol)

### C[C@H](CC1CC1)C(C)(C)C

| conformer | shape | energy above the lowest (kcal/mol) |
| --- | --- | --- |
| 1 | C1-C2-C3-C4 70°; C2-C3-C4-C5 150°; C1-C2-C7-C8 -51° | 0.00 |
| 2 | C1-C2-C3-C4 54°; C2-C3-C4-C5 -165°; C1-C2-C7-C8 175° | 0.46 |
| 3 | C1-C2-C3-C4 118°; C2-C3-C4-C5 -154°; C1-C2-C7-C8 -175° | 1.85 |
| 4 | C1-C2-C3-C4 -66°; C2-C3-C4-C5 84°; C1-C2-C7-C8 45° | 2.00 |
| 5 | C1-C2-C3-C4 151°; C2-C3-C4-C5 -173°; C1-C2-C7-C8 56° | 3.09 |

### C[C@H](CC1CC1)N(C)C

| conformer | shape | energy above the lowest (kcal/mol) |
| --- | --- | --- |
| 1 | C1-C2-C3-C4 174°; C2-C3-C4-C5 -85°; C1-C2-N7-C8 -73° | 0.00 |
| 2 | C1-C2-C3-C4 65°; C2-C3-C4-C5 79°; C1-C2-N7-C8 54° | 0.46 |
| 3 | C1-C2-C3-C4 68°; C2-C3-C4-C5 80°; C1-C2-N7-C8 -162° | 0.52 |
| 4 | C1-C2-C3-C4 65°; C2-C3-C4-C5 -163°; C1-C2-N7-C8 70° | 0.75 |
| 5 | C1-C2-C3-C4 58°; C2-C3-C4-C5 146°; C1-C2-N7-C8 -178° | 1.12 |